## Computed enthalpies of isomers (isolated molecules, 298.15 K, from a machine-learned potential, ±1.8 kJ/mol)

### C14H21N4O5P

isomer: relative enthalpy (kJ/mol)
- COC(=O)[C@H]1[C@H](NCOc2ccncn2)C[C@@H](P(C)C)N1C(=O)O: 0
- COC(=O)[C@H]1[C@@H](NCOc2ccncn2)C[C@H](P(C)C)N1C(=O)O: 1
- COC(=O)[C@H]1[C@@H](NCOc2ccncn2)C[C@@H](P(C)C)N1C(=O)O: 3
- COC(=O)[C@H]1[C@H](NCOc2ccncn2)C[C@H](P(C)C)N1C(=O)O: 11

### C8H7N3O

- c1ccc(Oc2nc[nH]n2)cc1: 0
- c1cnc(Oc2cc[nH]c2)nc1: 6